## Bond lengths and angles (computed, gas phase, atoms numbered as in the SMILES, hydrogens last)

### O=[N+]([O-])[C@@]12CNCN[C@@H]1[C@H]1CC[C@]1(S)C[C@H]2OC(F)(F)F

{"bond": "O1=N2", "length_angstrom": 1.221}
{"bond": "N2-O3", "length_angstrom": 1.219}
{"bond": "N2-C4", "length_angstrom": 1.528}
{"bond": "C4-C5", "length_angstrom": 1.544}
{"bond": "C5-N6", "length_angstrom": 1.448}
{"bond": "N6-C7", "length_angstrom": 1.458}
{"bond": "C7-N8", "length_angstrom": 1.452}
{"bond": "N8-C9", "length_angstrom": 1.454}
{"bond": "C9-C10", "length_angstrom": 1.507}
{"bond": "C10-C11", "length_angstrom": 1.538}
{"bond": "C11-C12", "length_angstrom": 1.562}
{"bond": "C12-C13", "length_angstrom": 1.557}
{"bond": "C13-S14", "length_angstrom": 1.826}
{"bond": "C13-C15", "length_angstrom": 1.515}
{"bond": "C15-C16", "length_angstrom": 1.542}
{"bond": "C16-O17", "length_angstrom": 1.446}
{"bond": "O17-C18", "length_angstrom": 1.345}
{"bond": "C18-F19", "length_angstrom": 1.338}
{"bond": "C18-F20", "length_angstrom": 1.318}
{"bond": "C18-F21", "length_angstrom": 1.331}
{"bond": "C9-C4", "length_angstrom": 1.563}
{"bond": "C13-C10", "length_angstrom": 1.531}
{"bond": "C16-C4", "length_angstrom": 1.554}
{"bond": "C5-H22", "length_angstrom": 1.088}
{"bond": "C5-H23", "length_angstrom": 1.091}
{"bond": "N6-H24", "length_angstrom": 1.013}
{"bond": "C7-H25", "length_angstrom": 1.091}
{"bond": "C7-H26", "length_angstrom": 1.087}
{"bond": "N8-H27", "length_angstrom": 1.012}
{"bond": "C9-H28", "length_angstrom": 1.088}
{"bond": "C10-H29", "length_angstrom": 1.094}
{"bond": "C11-H30", "length_angstrom": 1.086}
{"bond": "C11-H31", "length_angstrom": 1.086}
{"bond": "C12-H32", "length_angstrom": 1.088}
{"bond": "C12-H33", "length_angstrom": 1.090}
{"bond": "S14-H34", "length_angstrom": 1.335}
{"bond": "C15-H35", "length_angstrom": 1.088}
{"bond": "C15-H36", "length_angstrom": 1.094}
{"bond": "C16-H37", "length_angstrom": 1.091}

{"angle": "O1-N2-O3", "value_degrees": 124.7}
{"angle": "O1-N2-C4", "value_degrees": 116.6}
{"angle": "O3-N2-C4", "value_degrees": 118.7}
{"angle": "N2-C4-C5", "value_degrees": 105.3}
{"angle": "N2-C4-C9", "value_degrees": 109.1}
{"angle": "N2-C4-C16", "value_degrees": 105.5}
{"angle": "C5-C4-C9", "value_degrees": 110.3}
{"angle": "C5-C4-C16", "value_degrees": 109.2}
{"angle": "C9-C4-C16", "value_degrees": 116.7}
{"angle": "C4-C5-N6", "value_degrees": 114.0}
{"angle": "C5-N6-C7", "value_degrees": 111.7}
{"angle": "N6-C7-N8", "value_degrees": 116.0}
{"angle": "C7-N8-C9", "value_degrees": 113.7}
{"angle": "N8-C9-C10", "value_degrees": 113.3}

### O=[N+]([O-])[C@@]12CNCN[C@H]1[C@@H]1CC[C@]1(S)C[C@@H]2OC(F)(F)F

{"bond": "O1=N2", "length_angstrom": 1.221}
{"bond": "N2-O3", "length_angstrom": 1.219}
{"bond": "N2-C4", "length_angstrom": 1.527}
{"bond": "C4-C5", "length_angstrom": 1.536}
{"bond": "C5-N6", "length_angstrom": 1.455}
{"bond": "N6-C7", "length_angstrom": 1.441}
{"bond": "C7-N8", "length_angstrom": 1.468}
{"bond": "N8-C9", "length_angstrom": 1.448}
{"bond": "C9-C10", "length_angstrom": 1.510}
{"bond": "C10-C11", "length_angstrom": 1.548}
{"bond": "C11-C12", "length_angstrom": 1.547}
{"bond": "C12-C13", "length_angstrom": 1.552}
{"bond": "C13-S14", "length_angstrom": 1.814}
{"bond": "C13-C15", "length_angstrom": 1.530}
{"bond": "C15-C16", "length_angstrom": 1.518}
{"bond": "C16-O17", "length_angstrom": 1.442}
{"bond": "O17-C18", "length_angstrom": 1.341}
{"bond": "C18-F19", "length_angstrom": 1.336}
{"bond": "C18-F20", "length_angstrom": 1.339}
{"bond": "C18-F21", "length_angstrom": 1.319}
{"bond": "C9-C4", "length_angstrom": 1.543}
{"bond": "C13-C10", "length_angstrom": 1.563}
{"bond": "C16-C4", "length_angstrom": 1.548}
{"bond": "C5-H22", "length_angstrom": 1.092}
{"bond": "C5-H23", "length_angstrom": 1.085}
{"bond": "N6-H24", "length_angstrom": 1.011}
{"bond": "C7-H25", "length_angstrom": 1.087}
{"bond": "C7-H26", "length_angstrom": 1.100}
{"bond": "N8-H27", "length_angstrom": 1.013}
{"bond": "C9-H28", "length_angstrom": 1.106}
{"bond": "C10-H29", "length_angstrom": 1.086}
{"bond": "C11-H30", "length_angstrom": 1.087}
{"bond": "C11-H31", "length_angstrom": 1.090}
{"bond": "C12-H32", "length_angstrom": 1.090}
{"bond": "C12-H33", "length_angstrom": 1.086}
{"bond": "S14-H34", "length_angstrom": 1.338}
{"bond": "C15-H35", "length_angstrom": 1.091}
{"bond": "C15-H36", "length_angstrom": 1.091}
{"bond": "C16-H37", "length_angstrom": 1.089}

{"angle": "O1-N2-O3", "value_degrees": 124.6}
{"angle": "O1-N2-C4", "value_degrees": 116.4}
{"angle": "O3-N2-C4", "value_degrees": 119.0}
{"angle": "N2-C4-C5", "value_degrees": 109.2}
{"angle": "N2-C4-C9", "value_degrees": 108.5}
{"angle": "N2-C4-C16", "value_degrees": 106.8}
{"angle": "C5-C4-C9", "value_degrees": 106.7}
{"angle": "C5-C4-C16", "value_degrees": 115.1}
{"angle": "C9-C4-C16", "value_degrees": 110.5}
{"angle": "C4-C5-N6", "value_degrees": 113.8}
{"angle": "C5-N6-C7", "value_degrees": 113.5}
{"angle": "N6-C7-N8", "value_degrees": 111.6}
{"angle": "C7-N8-C9", "value_degrees": 108.8}
{"angle": "N8-C9-C10", "value_degrees": 114.5}

### CP(C)C[C@@H](F)C1CCC1

{"bond": "C1-P2", "length_angstrom": 1.838}
{"bond": "P2-C3", "length_angstrom": 1.835}
{"bond": "P2-C4", "length_angstrom": 1.849}
{"bond": "C4-C5", "length_angstrom": 1.513}
{"bond": "C5-F6", "length_angstrom": 1.403}
{"bond": "C5-C7", "length_angstrom": 1.507}
{"bond": "C7-C8", "length_angstrom": 1.545}
{"bond": "C8-C9", "length_angstrom": 1.545}
{"bond": "C9-C10", "length_angstrom": 1.545}
{"bond": "C10-C7", "length_angstrom": 1.546}
{"bond": "C1-H11", "length_angstrom": 1.089}
{"bond": "C1-H12", "length_angstrom": 1.092}
{"bond": "C1-H13", "length_angstrom": 1.089}
{"bond": "C3-H14", "length_angstrom": 1.091}
{"bond": "C3-H15", "length_angstrom": 1.090}
{"bond": "C3-H16", "length_angstrom": 1.087}
{"bond": "C4-H17", "length_angstrom": 1.094}
{"bond": "C4-H18", "length_angstrom": 1.095}
{"bond": "C5-H19", "length_angstrom": 1.093}
{"bond": "C7-H20", "length_angstrom": 1.092}
{"bond": "C8-H21", "length_angstrom": 1.088}
{"bond": "C8-H22", "length_angstrom": 1.088}
{"bond": "C9-H23", "length_angstrom": 1.089}
{"bond": "C9-H24", "length_angstrom": 1.087}
{"bond": "C10-H25", "length_angstrom": 1.089}
{"bond": "C10-H26", "length_angstrom": 1.088}

{"angle": "C1-P2-C3", "value_degrees": 98.6}
{"angle": "C1-P2-C4", "value_degrees": 97.7}
{"angle": "C3-P2-C4", "value_degrees": 100.7}
{"angle": "P2-C4-C5", "value_degrees": 114.0}
{"angle": "C4-C5-F6", "value_degrees": 108.3}
{"angle": "C4-C5-C7", "value_degrees": 113.1}
{"angle": "F6-C5-C7", "value_degrees": 108.5}
{"angle": "C5-C7-C8", "value_degrees": 119.0}
{"angle": "C5-C7-C10", "value_degrees": 118.8}
{"angle": "C8-C7-C10", "value_degrees": 88.5}
{"angle": "C7-C8-C9", "value_degrees": 88.1}
{"angle": "C8-C9-C10", "value_degrees": 88.5}
{"angle": "C9-C10-C7", "value_degrees": 88.1}

### C=Cc1nnc(SC)nc1O

{"bond": "C1=C2", "length_angstrom": 1.337}
{"bond": "C2-C3", "length_angstrom": 1.460}
{"bond": "C3:N4", "length_angstrom": 1.328}
{"bond": "N4:N5", "length_angstrom": 1.336}
{"bond": "N5:C6", "length_angstrom": 1.325}
{"bond": "C6-S7", "length_angstrom": 1.742}
{"bond": "S7-C8", "length_angstrom": 1.798}
{"bond": "C6:N9", "length_angstrom": 1.347}
{"bond": "N9:C10", "length_angstrom": 1.305}
{"bond": "C10-O11", "length_angstrom": 1.336}
{"bond": "C10:C3", "length_angstrom": 1.421}
{"bond": "C1-H12", "length_angstrom": 1.080}
{"bond": "C1-H13", "length_angstrom": 1.077}
{"bond": "C2-H14", "length_angstrom": 1.082}
{"bond": "C8-H15", "length_angstrom": 1.085}
{"bond": "C8-H16", "length_angstrom": 1.085}
{"bond": "C8-H17", "length_angstrom": 1.087}
{"bond": "O11-H18", "length_angstrom": 0.967}

{"angle": "C1-C2-C3", "value_degrees": 127.8}
{"angle": "C2-C3-N4", "value_degrees": 115.2}
{"angle": "C2-C3-C10", "value_degrees": 126.7}
{"angle": "N4-C3-C10", "value_degrees": 118.1}
{"angle": "C3-N4-N5", "value_degrees": 121.0}
{"angle": "N4-N5-C6", "value_degrees": 117.6}
{"angle": "N5-C6-S7", "value_degrees": 119.7}
{"angle": "N5-C6-N9", "value_degrees": 125.9}
{"angle": "S7-C6-N9", "value_degrees": 114.3}
{"angle": "C6-S7-C8", "value_degrees": 100.7}
{"angle": "C6-N9-C10", "value_degrees": 115.5}
{"angle": "N9-C10-O11", "value_degrees": 118.0}
{"angle": "N9-C10-C3", "value_degrees": 121.9}
{"angle": "O11-C10-C3", "value_degrees": 120.1}

### NS(=O)(=O)[C@@H]1OC[C@H]([C@@H](O)[C@]23CCS[C@@H]2CCS3)O1

{"bond": "N1-S2", "length_angstrom": 1.626}
{"bond": "S2=O3", "length_angstrom": 1.431}
{"bond": "S2=O4", "length_angstrom": 1.425}
{"bond": "S2-C5", "length_angstrom": 1.835}
{"bond": "C5-O6", "length_angstrom": 1.376}
{"bond": "O6-C7", "length_angstrom": 1.433}
{"bond": "C7-C8", "length_angstrom": 1.534}
{"bond": "C8-C9", "length_angstrom": 1.526}
{"bond": "C9-O10", "length_angstrom": 1.422}
{"bond": "C9-C11", "length_angstrom": 1.549}
{"bond": "C11-C12", "length_angstrom": 1.524}
{"bond": "C12-C13", "length_angstrom": 1.543}
{"bond": "C13-S14", "length_angstrom": 1.845}
{"bond": "S14-C15", "length_angstrom": 1.814}
{"bond": "C15-C16", "length_angstrom": 1.514}
{"bond": "C16-C17", "length_angstrom": 1.550}
{"bond": "C17-S18", "length_angstrom": 1.845}
{"bond": "C8-O19", "length_angstrom": 1.431}
{"bond": "O19-C5", "length_angstrom": 1.395}
{"bond": "C15-C11", "length_angstrom": 1.536}
{"bond": "S18-C11", "length_angstrom": 1.828}
{"bond": "N1-H20", "length_angstrom": 1.009}
{"bond": "N1-H21", "length_angstrom": 1.017}
{"bond": "C5-H22", "length_angstrom": 1.090}
{"bond": "C7-H23", "length_angstrom": 1.084}
{"bond": "C7-H24", "length_angstrom": 1.088}
{"bond": "C8-H25", "length_angstrom": 1.090}
{"bond": "C9-H26", "length_angstrom": 1.093}
{"bond": "O10-H27", "length_angstrom": 0.968}
{"bond": "C12-H28", "length_angstrom": 1.089}
{"bond": "C12-H29", "length_angstrom": 1.090}
{"bond": "C13-H30", "length_angstrom": 1.087}
{"bond": "C13-H31", "length_angstrom": 1.086}
{"bond": "C15-H32", "length_angstrom": 1.091}
{"bond": "C16-H33", "length_angstrom": 1.089}
{"bond": "C16-H34", "length_angstrom": 1.088}
{"bond": "C17-H35", "length_angstrom": 1.087}
{"bond": "C17-H36", "length_angstrom": 1.087}

{"angle": "N1-S2-O3", "value_degrees": 106.9}
{"angle": "N1-S2-O4", "value_degrees": 107.5}
{"angle": "N1-S2-C5", "value_degrees": 104.4}
{"angle": "O3-S2-O4", "value_degrees": 122.0}
{"angle": "O3-S2-C5", "value_degrees": 106.9}
{"angle": "O4-S2-C5", "value_degrees": 107.9}
{"angle": "S2-C5-O6", "value_degrees": 111.3}
{"angle": "S2-C5-O19", "value_degrees": 108.6}
{"angle": "O6-C5-O19", "value_degrees": 108.9}
{"angle": "C5-O6-C7", "value_degrees": 106.5}
{"angle": "O6-C7-C8", "value_degrees": 103.6}
{"angle": "C7-C8-C9", "value_degrees": 110.6}
{"angle": "C7-C8-O19", "value_degrees": 104.2}
{"angle": "C9-C8-O19", "value_degrees": 114.6}